Electron affinities of radicals (computed, isolated molecules, 298.15 K, from a machine-learned potential, ±0.019 eV):

radical	anion	electron affinity (eV)
CC([O])(O)CF	CC([O-])(O)CF	2.796
CC([O])(O)C=O	CC([O-])(O)C=O	2.888
CC([O])(O)C(N)=O	CC([O-])(O)C(N)=O	2.903
CC([O])(O)CCO	CC([O-])(O)CCO	3.040
CC(O)(O)C([NH])=O	CC(O)(O)C([NH-])=O	3.591